## Reaction thermochemistry, computed (gas phase, 298.15 K, ±0.7 kcal/mol)

reaction: reaction enthalpy (kcal/mol)
- CSC1COC(=O)C1(N)Cl + Cl ⇌ CSC1COC(=O)C1N + ClCl: 32.4
- CSC1C(Cl)OC(=O)C1N + Cl ⇌ CSC1COC(=O)C1N + ClCl: 29.9
- C[Si](C)(CCl)C1CCOC1=O + Cl ⇌ C[Si](C)(C)C1CCOC1=O + ClCl: 25.9
- C[Si](C)(C)C1C(=O)OCC1Cl + Cl ⇌ C[Si](C)(C)C1CCOC1=O + ClCl: 29.7
- C[Si](C)(CCl)C1COC(=O)C1 + Cl ⇌ C[Si](C)(C)C1COC(=O)C1 + ClCl: 25.3
- C[Si](C)(C)C1(Cl)COC(=O)C1 + Cl ⇌ C[Si](C)(C)C1COC(=O)C1 + ClCl: 30.3
- CCC(C)C1C(=O)OCC1[Si](C)(C)C ⇌ C[Si](C)(C)C1COC(=O)C1C1CCC1 + [H][H]: 34.4
- C[Si](C)(CCl)C1COC(=O)C1C1CCC1 + Cl ⇌ C[Si](C)(C)C1COC(=O)C1C1CCC1 + ClCl: 25.5